## Tautomeric equilibria (calculated, isolated molecules, 298.15 K, ±1.5 kJ/mol)

tautomer A: tautomer B; ΔH (A to B) (kJ/mol); ΔG (A to B) (kJ/mol); B at equilibrium (%)
C=COC(O)=CC#CC: C=COC(=O)CC#CC; -74.0; -73.6; >99
OC=C1CCN(S)C1: O=CC1CCN(S)C1; -31.6; -32.3; >99
CC(=O)N=CC=CN: CC(=O)NC=CC=N; -20.6; -21.0; >99
C=C(O)N=CC=CN: CC(=O)NC=CC=N; -88.8; -90.3; >99
C=C(O)NC=CC=N: CC(=O)NC=CC=N; -103.8; -106.7; >99
C=C(O)N=CCC=N: CC(=O)NC=CC=N; -131.4; -130.4; >99
C#CCC(O)=CN(C)C: C#CCC(=O)CN(C)C; -21.3; -22.3; >99
C#CC=C(O)CN(C)C: C#CCC(=O)CN(C)C; -6.8; -9.8; 98